Calculated positions (Å), relaxed molecules. Atoms in the order of the SMILES, hydrogens last

## COc1ccc(COC(=O)OCB(O)O)cc1

Positions:
C1 -3.707 1.736 -3.126
O2 -2.313 1.828 -3.354
C3 -1.525 0.918 -2.726
C4 -1.998 -0.090 -1.891
C5 -1.092 -0.967 -1.295
C6 0.272 -0.857 -1.526
C7 1.244 -1.790 -0.876
O8 1.922 -1.164 0.241
C9 1.221 -1.143 1.371
O10 0.153 -1.658 1.564
O11 1.924 -0.451 2.273
C12 1.312 -0.345 3.573
B13 2.287 0.500 4.496
O14 3.454 0.986 4.018
O15 1.991 0.768 5.795
C16 0.730 0.161 -2.370
C17 -0.153 1.041 -2.963
H18 -4.155 2.543 -3.695
H19 -3.941 1.861 -2.068
H20 -4.101 0.781 -3.476
H21 -3.052 -0.203 -1.693
H22 -1.456 -1.738 -0.630
H23 0.754 -2.695 -0.526
H24 2.056 -2.048 -1.551
H25 0.332 0.126 3.468
H26 1.135 -1.347 3.969
H27 3.574 0.746 3.096
H28 1.153 0.409 6.084
H29 1.791 0.259 -2.560
H30 0.190 1.830 -3.617

Bonds of each atom but hydrogen, with their lengths:
C1: O2 1.416, H18 1.084, H19 1.091, H20 1.091
O2: C1 1.416, C3 1.358
C3: O2 1.358, C4 1.392, C17 1.398
C4: C3 1.392, C5 1.395, H21 1.078
C5: C4 1.395, C6 1.388, H22 1.081
C6: C5 1.388, C7 1.496, C16 1.399
C7: C6 1.496, O8 1.449, H23 1.087, H24 1.087
O8: C7 1.449, C9 1.330
C9: O8 1.330, O10 1.201, O11 1.337
O10: C9 1.201
O11: C9 1.337, C12 1.441
C12: O11 1.441, B13 1.586, H25 1.092, H26 1.092
B13: C12 1.586, O14 1.352, O15 1.359
O14: B13 1.352, H27 0.960
O15: B13 1.359, H28 0.956
C16: C6 1.399, C17 1.380, H29 1.082
C17: C3 1.398, C16 1.380, H30 1.081

Double bond: C9=O10
Aromatic bonds: C3:C4, C3:C17, C4:C5, C5:C6, C6:C16, C16:C17

## O=C(O)CC1=C[C@@H]1C(F)(F)F

Positions:
O1 1.770 -0.152 2.174
C2 1.856 -0.858 1.208
O3 2.703 -1.903 1.127
C4 1.066 -0.719 -0.068
C5 0.094 0.383 -0.016
C6 -0.509 1.341 0.603
C7 -0.928 1.121 -0.819
C8 -2.241 0.466 -1.135
F9 -2.632 -0.378 -0.175
F10 -3.220 1.367 -1.300
F11 -2.170 -0.238 -2.277
H12 3.179 -1.936 1.967
H13 0.558 -1.665 -0.267
H14 1.765 -0.580 -0.895
H15 -0.656 1.941 1.479
H16 -0.633 1.810 -1.606

Bonds of each atom but hydrogen, with their lengths:
O1: C2 1.200
C2: O1 1.200, O3 1.348, C4 1.507
O3: C2 1.348, H12 0.966
C4: C2 1.507, C5 1.470, H13 1.092, H14 1.092
C5: C4 1.470, C6 1.290, C7 1.495
C6: C5 1.290, C7 1.499, H15 1.072
C7: C5 1.495, C6 1.499, C8 1.501, H16 1.087
C8: C7 1.501, F9 1.337, F10 1.341, F11 1.343
F9: C8 1.337
F10: C8 1.341
F11: C8 1.343

Double bonds: O1=C2, C5=C6

## COCC[C@@H](Br)C(F)(F)F

Positions:
C1 2.047 2.063 0.211
O2 1.373 0.830 0.099
C3 0.283 0.914 -0.791
C4 -0.415 -0.427 -0.804
C5 -0.868 -0.856 0.580
Br6 -2.233 0.334 1.277
C7 -1.406 -2.273 0.585
F8 -1.802 -2.661 1.794
F9 -2.431 -2.433 -0.253
F10 -0.437 -3.115 0.195
H11 2.870 1.922 0.905
H12 2.441 2.385 -0.757
H13 1.379 2.840 0.595
H14 -0.404 1.703 -0.469
H15 0.633 1.157 -1.800
H16 -1.269 -0.391 -1.480
H17 0.280 -1.182 -1.174
H18 -0.045 -0.811 1.286

Bonds of each atom but hydrogen, with their lengths:
C1: O2 1.410, H11 1.086, H12 1.094, H13 1.094
O2: C1 1.410, C3 1.410
C3: O2 1.410, C4 1.512, H14 1.095, H15 1.095
C4: C3 1.512, C5 1.518, H16 1.090, H17 1.091
C5: C4 1.518, Br6 1.940, C7 1.516, H18 1.085
Br6: C5 1.940
C7: C5 1.516, F8 1.330, F9 1.334, F10 1.342
F8: C7 1.330
F9: C7 1.334
F10: C7 1.342